**Conformers of C#CC/C=C/C=C/C=C/CCO, calculated (isolated molecules, atoms numbered as in the SMILES, hydrogens last, ±0.1 kcal/mol)**

conformer	shape	energy above the lowest (kcal/mol)
1	C2-C3-C4-C5 -1°; C4-C5-C6-C7 179°; C6-C7-C8-C9 179°; C8-C9-C10-C11 -107°; C9-C10-C11-O12 63°	0.00
2	C2-C3-C4-C5 -121°; C4-C5-C6-C7 -179°; C6-C7-C8-C9 -179°; C8-C9-C10-C11 108°; C9-C10-C11-O12 -63°	0.65
3	C2-C3-C4-C5 0°; C4-C5-C6-C7 -180°; C6-C7-C8-C9 180°; C8-C9-C10-C11 -121°; C9-C10-C11-O12 -63°	1.36
4	C2-C3-C4-C5 0°; C4-C5-C6-C7 180°; C6-C7-C8-C9 180°; C8-C9-C10-C11 -116°; C9-C10-C11-O12 -177°	1.47
5	C2-C3-C4-C5 122°; C4-C5-C6-C7 180°; C6-C7-C8-C9 180°; C8-C9-C10-C11 -121°; C9-C10-C11-O12 -63°	1.91